Conformers (computed, gas phase, atoms numbered as in the SMILES, hydrogens last, ±0.1 kcal/mol)

O/N=C/Oc1ncccn1:

conformer,shape,relative energy (kcal/mol)
1,H11-O1-N2-C3 -180°; N2-C3-O4-C5 -168°; C3-O4-C5-N6 -176°,0.00
2,H11-O1-N2-C3 179°; N2-C3-O4-C5 -1°; C3-O4-C5-N6 -91°,3.02

O/N=C\Oc1ncccn1:

conformer,shape,relative energy (kcal/mol)
1,H11-O1-N2-C3 -180°; N2-C3-O4-C5 -180°; C3-O4-C5-N6 0°,0.00
2,H11-O1-N2-C3 0°; N2-C3-O4-C5 -180°; C3-O4-C5-N6 0°,1.04
3,H11-O1-N2-C3 -180°; N2-C3-O4-C5 65°; C3-O4-C5-N6 -163°,2.30

CC(=O)O[C@H]1CCN(C=O)C1:

conformer,shape,relative energy (kcal/mol)
1,C1-C2-O4-C5 180°; C2-O4-C5-C6 171°; C7-N8-C9-O10 -8°,0.00
2,C1-C2-O4-C5 -178°; C2-O4-C5-C6 170°; C7-N8-C9-O10 6°,1.02
3,C1-C2-O4-C5 179°; C2-O4-C5-C6 78°; C7-N8-C9-O10 180°,1.25
4,C1-C2-O4-C5 -180°; C2-O4-C5-C6 -58°; C7-N8-C9-O10 -172°,3.25
5,C1-C2-O4-C5 178°; C2-O4-C5-C6 -60°; C7-N8-C9-O10 4°,4.37